## Isomers, computed (isolated molecules, 298.15 K)

### C11H21N3S (±3 kJ/mol)

| isomer | enthalpy above the lowest of these (kJ/mol) |
| --- | --- |
| CC[C@H]1NC[C@@]23NCC[C@]2(C)CN[C@H]3S1 | 0 |
| C1CNCN[C@]23CCNC[C@H]2CS[C@@H]3C1 | 21 |

### C12H22N2OS (±1.1 kJ/mol)

| isomer | enthalpy above the lowest of these (kJ/mol) |
| --- | --- |
| C[C@H](C1CCCCC1)[C@H]1N[C@@H]2OCN[C@@H]2S1 | 0 |
| C[C@H](C1CCCCC1)[C@@H]1N[C@H]2OCN[C@H]2S1 | 4 |
| C[C@H](C1CCCCC1)[C@H]1N[C@H]2OCN[C@@H]2S1 | 76 |
| C[C@H](C1CCCCC1)[C@@H]1N[C@H]2OCN[C@@H]2S1 | 86 |

### C17H16N2S2 (±4 kJ/mol)

| isomer | enthalpy above the lowest of these (kJ/mol) |
| --- | --- |
| c1ccc(CCc2csc(CSc3ccncn3)c2)cc1 | 0 |
| C(#C[C@]12CCN[C@]13SC[C@@H]3CC2)c1cccc2ncsc12 | 143 |

### C8H16O2Si (±2 kJ/mol)

| isomer | enthalpy above the lowest of these (kJ/mol) |
| --- | --- |
| C[Si](C)(C)[C@H]1CC[C@H](O)C1=O | 0 |
| C[Si](C)(C)[C@H]1CC[C@@H]1C(=O)O | 20 |
| CC(C)(C)CC(=O)C(=O)C[SiH3] | 130 |
| C=CCCC(=O)O[C@H](C)C[SiH3] | 151 |

### C4H5FN2O4 (±0.9 kJ/mol)

| isomer | enthalpy above the lowest of these (kJ/mol) |
| --- | --- |
| O=C(CCF)O/N=C/[N+](=O)[O-] | 0 |
| O=C(CCF)O/N=C\[N+](=O)[O-] | 6 |

### C7H10O5S (±1 kJ/mol)

| isomer | enthalpy above the lowest of these (kJ/mol) |
| --- | --- |
| CC(=O)OCC(=O)/C=C/S(C)(=O)=O | 0 |
| CC(=O)OCC(=O)/C=C\S(C)(=O)=O | 8 |